Calculated geometry and vibrations (isolated molecules, Å, at the energy minimum)

CS[C@H]1C[C@H](N(C)C)CC[C@H]1N(C)C, C11H24N2S:

38
CS[C@H]1C[C@H](N(C)C)CC[C@H]1N(C)C C11H24N2S
C -2.1977 -2.7504 -1.7778
H 3.0334 1.1325 -1.5325
H -1.4474 -3.4897 -1.5155
C 0.2919 1.0839 0.0639
H 0.2352 1.9576 0.7136
H 1.7396 -0.5713 -1.5673
H 2.1593 2.5366 1.7677
H 0.4188 1.4622 -0.9556
H -3.3081 -0.2636 -2.0100
H 2.3806 -1.6078 -0.3010
H -3.1670 -3.2439 -1.7633
C -3.3858 -0.8293 -1.0673
H 4.1358 2.0540 -0.5161
H 3.8653 2.0814 1.8460
H 0.0925 -2.2345 0.3972
C 1.4839 0.1984 0.4259
H -1.8189 1.0045 -0.2240
H -2.0044 -2.4028 -2.8062
H -4.2614 -1.4723 -1.1293
H 0.3237 -2.5356 -1.3181
C 3.1059 1.7135 -0.6158
C 2.8557 1.6833 1.7481
C -0.9784 -0.8763 -0.8644
C 1.5466 -0.9558 -0.5615
S -1.5043 -0.2776 1.7554
H 2.4676 2.6036 -0.7174
H -1.9136 2.0597 2.2065
H -3.5450 -0.1356 -0.2458
N 2.7680 0.8946 0.5343
N -2.2148 -1.6561 -0.8196
H -0.8514 -0.4410 -1.8767
C -1.3542 1.2576 2.6867
H -0.3176 1.5608 2.8211
C 0.2428 -1.7497 -0.5697
H 1.2942 -0.2287 1.4145
H -1.7913 1.0654 3.6638
C -1.0314 0.3206 0.0983
H 2.6517 1.0518 2.6118

Harmonic vibrations (cm^-1): 46, 58, 72, 80, 125, 141, 168, 193, 209, 230, 243, 255, 258, 264, 277, 307, 313, 347, 380, 420, 438, 451, 481, 524, 531, 573, 620, 700, 745, 797, 854, 886, 904, 922, 968, 978, 992, 998, 1050, 1067, 1068, 1079, 1081, 1094, 1106, 1120, 1123, 1136, 1178, 1185, 1187, 1201, 1250, 1255, 1277, 1284, 1303, 1310, 1318, 1337, 1348, 1355, 1364, 1380, 1398, 1402, 1426, 1440, 1443, 1471, 1472, 1475, 1484, 1490, 1492, 1496, 1499, 1504, 1507, 1509, 1511, 1515, 1524, 1528, 2859, 2926, 2934, 2935, 2951, 3020, 3022, 3033, 3042, 3046, 3050, 3066, 3076, 3087, 3089, 3090, 3095, 3108, 3116, 3117, 3128, 3134, 3138, 3147
Zero-point energy: 217.3 kcal/mol
Entropy at 298.15 K (vibrations below 60 cm^-1 counted as 60): 532.7 J/(mol K)
Rotational constants (GHz): 0.917, 0.415, 0.325

CS[C@H]1C[C@H](N(C)C)CC[C@@H]1N(C)C, C11H24N2S:

38
CS[C@H]1C[C@H](N(C)C)CC[C@@H]1N(C)C C11H24N2S
H 0.4362 -2.3423 3.3621
N 0.1578 -1.9269 1.3424
H -1.6983 -2.5845 0.5974
H -3.7355 1.3370 -2.4906
H 1.6810 3.3757 -0.4475
C 2.0068 -0.8493 0.0957
C 0.4354 0.9025 -0.8254
H -0.8111 -2.2950 -1.2286
H 1.7596 -1.4551 2.6221
H 0.3136 4.2383 -1.1613
H 0.0688 2.7236 1.3531
C 1.4276 0.5457 0.2913
H 1.5784 -3.1926 2.3039
H -3.3739 0.9368 -0.8067
H -1.3607 1.7818 0.8988
H -1.3913 -2.9428 2.2903
H -0.5890 -3.9008 1.0316
H 1.3371 -2.8881 -0.1190
C -0.6884 2.5725 0.5712
H 0.9744 0.8760 -1.7787
H -2.4728 2.2449 -1.6191
S -1.7564 0.0691 -2.3638
H 2.2308 1.2848 0.3132
C 0.8931 -1.8949 0.0734
H 0.9183 0.5830 1.2554
H 2.5268 -0.9036 -0.8642
C 0.8232 3.2752 -1.1294
C -0.0314 -1.5487 -1.0929
C -2.9432 1.2758 -1.7477
H -1.2836 -0.1620 -0.0372
H -1.2681 3.4921 0.4859
H 1.1978 3.0545 -2.1279
C -0.9318 -2.8899 1.3050
H 0.5672 -1.5632 -2.0084
C -0.6619 -0.1636 -0.9355
N -0.1213 2.2526 -0.7256
C 1.0338 -2.2471 2.4574
H 2.7510 -1.0715 0.8591

Harmonic vibrations (cm^-1): 53, 58, 66, 84, 99, 143, 176, 179, 211, 231, 234, 242, 254, 255, 276, 317, 342, 375, 394, 432, 432, 468, 476, 483, 519, 545, 673, 740, 767, 806, 849, 874, 900, 928, 954, 974, 990, 1001, 1033, 1062, 1068, 1072, 1080, 1094, 1107, 1115, 1123, 1129, 1164, 1175, 1187, 1208, 1215, 1234, 1266, 1277, 1308, 1315, 1318, 1341, 1351, 1359, 1375, 1377, 1381, 1394, 1416, 1441, 1445, 1465, 1474, 1474, 1484, 1487, 1489, 1500, 1500, 1502, 1504, 1513, 1516, 1516, 1526, 1534, 2903, 2934, 2940, 2945, 2962, 3014, 3032, 3039, 3042, 3043, 3057, 3065, 3067, 3084, 3087, 3093, 3096, 3110, 3115, 3121, 3129, 3133, 3136, 3160
Zero-point energy: 217.3 kcal/mol
Entropy at 298.15 K (vibrations below 60 cm^-1 counted as 60): 534.4 J/(mol K)
Rotational constants (GHz): 0.808, 0.453, 0.360

CS[C@H]1CC[C@H](C(=O)O)[C@H](NC(C)=O)C1, C10H17NO3S:

32
CS[C@H]1CC[C@H](C(=O)O)[C@H](NC(C)=O)C1 C10H17NO3S
H -1.8300 2.8213 3.3948
O 2.8996 0.7647 -1.5778
C -1.2258 1.9741 3.7151
C -0.2872 -0.6394 -0.2704
H 1.3596 0.0239 1.8314
C -1.2132 0.5702 -0.1740
H 0.7783 2.4819 0.1138
H -0.7569 -0.9893 -2.2931
C 0.6075 1.8526 0.9943
H 2.5612 0.9291 0.9170
H 0.1152 -4.0695 -3.0039
N -0.6469 -1.4559 -1.4096
C -0.7659 -3.5149 -2.6903
O 0.8662 0.7231 -2.4949
C -0.8723 1.4685 1.0156
H -1.1249 1.1619 -1.0871
O -0.0685 -3.4015 -0.4074
C 1.5151 0.6301 0.9384
H -1.0741 -2.8399 -3.4855
H -1.4845 2.3707 0.9587
C 1.1926 -0.2397 -0.2838
H -1.5608 -4.2329 -2.5016
H 3.0690 1.1870 -2.4295
H -2.2434 0.2223 -0.0985
H 0.8552 2.4634 1.8627
H 1.7925 -1.1522 -0.2384
H -1.6066 1.6091 4.6659
C -0.4515 -2.8021 -1.3984
H -0.1926 2.2850 3.8502
S -1.3701 0.6151 2.5442
H -0.4247 -1.2737 0.6057
C 1.5879 0.4571 -1.5636

Harmonic vibrations (cm^-1): 23, 42, 44, 49, 64, 80, 94, 130, 156, 175, 216, 238, 272, 317, 329, 348, 397, 413, 486, 499, 516, 538, 594, 612, 628, 650, 675, 728, 744, 750, 824, 858, 881, 909, 956, 974, 982, 992, 1003, 1021, 1059, 1060, 1088, 1096, 1138, 1159, 1174, 1184, 1205, 1251, 1280, 1281, 1310, 1317, 1328, 1348, 1357, 1375, 1382, 1389, 1398, 1412, 1433, 1474, 1481, 1489, 1492, 1494, 1497, 1503, 1547, 1741, 1791, 3012, 3040, 3043, 3053, 3054, 3058, 3064, 3083, 3086, 3104, 3117, 3127, 3144, 3144, 3146, 3637, 3767
Zero-point energy: 169.3 kcal/mol
Entropy at 298.15 K (vibrations below 60 cm^-1 counted as 60): 548.1 J/(mol K)
Rotational constants (GHz): 0.715, 0.378, 0.287